Electron affinities of radicals, calculated (isolated molecules, 298.15 K, machine-learned potential, ±2 kJ/mol)

| radical | anion | electron affinity (kJ/mol) |
| --- | --- | --- |
| [NH]C(Cc1cccs1)c1ccco1 | [NH-]C(Cc1cccs1)c1ccco1 | 134.6 |
| COC(=O)[C]1CCC2CCCCCC2C1 | COC(=O)[C-]1CCC2CCCCCC2C1 | 142.4 |
| CSN1CC[C](C(C)=O)C1 | CSN1CC[C-](C(C)=O)C1 | 169.0 |
| COC[N]c1cccc(Cc2ccccc2)c1 | COC[N-]c1cccc(Cc2ccccc2)c1 | 189.9 |
| [CH2]C(=O)C1CCN(SC)C1 | [CH2-]C(=O)C1CCN(SC)C1 | 214.1 |
| [O]CCC1C=C(c2ccc(C(F)(F)F)cc2)C1 | [O-]CCC1C=C(c2ccc(C(F)(F)F)cc2)C1 | 215.9 |
| O=C([CH]Oc1ccccc1)N=CC1CO1 | O=C([CH-]Oc1ccccc1)N=CC1CO1 | 218.7 |
| [CH2]S(=O)(=O)C1CC1C#CC | [CH2-]S(=O)(=O)C1CC1C#CC | 223.7 |
| CC#CC1C[C]1S(C)(=O)=O | CC#CC1C[C-]1S(C)(=O)=O | 228.0 |
| [O]CC=CC(=O)c1ccccc1 | O=C(C=CC[O-])c1ccccc1 | 234.7 |
| CC[N]C(=O)c1ccccc1 | CC[N-]C(=O)c1ccccc1 | 279.5 |